Calculated deprotonation enthalpies of CCC1CCC(=O)CC1 (isolated molecules, 298.15 K, ±0.5 kcal/mol):

{"ion_formed": "CCC1C[CH-]C(=O)CC1", "atom": "C", "deprotonation_enthalpy_kcal_per_mol": 368.5}